Calculated isomers (gas phase, 298.15 K)

C11H12O2S (±0.2 kcal/mol):

isomer,enthalpy above the lowest of these (kcal/mol)
COC(=O)c1cccc(/C=C/SC)c1,0.0
COC(=O)c1cccc(/C=C\SC)c1,0.4

C14H19NO3 (±0.8 kcal/mol):

isomer,enthalpy above the lowest of these (kcal/mol)
COC(=O)c1cccc(C(=O)NCC(C)(C)C)c1,0.0
COC(=O)c1cccc(NC(=O)CC(C)(C)C)c1,0.4
CC(=O)Oc1cccc(NC(=O)CC(C)(C)C)c1,1.2
CC(=O)Nc1ccc(OC(C)=O)c(C(C)(C)C)c1,2.0
CC(C)(C)CC(=O)OC(=O)Cc1ccc(N)cc1,2.0
NC(=O)OCc1ccc(COC2CCCC2)cc1,16.2
CO[C@@H]1CCC[C@H]1Oc1cccc(/C(C)=N/O)c1,71.8
COC[C@H]1CC[C@H](c2ccc([N+](=O)[O-])cc2)CC1,87.6

C9H14O2 (±0.5 kcal/mol):

isomer,enthalpy above the lowest of these (kcal/mol)
CC(=O)[C@@H]1C[C@@H](C)CCC1=O,0.0
CC[C@@H]1C[C@@H](C=O)CCC1=O,6.8
CC[C@@H]1CCC(=O)[C@H](C=O)C1,8.2
C=C[C@@H]1CCC(=O)[C@H](CO)C1,17.4
C=C[C@@H]1C[C@H](CO)CCC1=O,20.6
O=C1CC[C@@H](C2CC2)C[C@H]1O,21.2
O=C1CC[C@@H](O)C[C@@H]1C1CC1,23.7
C=C[C@@H]1CCC(=O)[C@@H](OC)C1,29.4

C22H32O (±0.3 kcal/mol):

isomer,enthalpy above the lowest of these (kcal/mol)
c1cc2c(c(CO[C@@H]3CC[C@H]4CCCCCC[C@@H]4C3)c1)CCC2,0.0
c1cc2c(c(CO[C@@H]3CC[C@H]4CCCCCC[C@H]4C3)c1)CCC2,1.1
c1cc2c(c(CO[C@@H]3CC[C@@H]4CCCCCC[C@@H]4C3)c1)CCC2,4.2
c1cc2c(c(CO[C@@H]3CC[C@@H]4CCCCCC[C@H]4C3)c1)CCC2,5.1

C10H11NO3S (±0.7 kcal/mol):

isomer,enthalpy above the lowest of these (kcal/mol)
COC(=O)c1cccc(NC(=O)CS)c1,0.0
COC[C@@H]1C(=O)NC(=O)[C@H]1c1cccs1,10.5
CS(=O)(=O)c1c[nH]c2cc(CO)ccc12,22.8
C[S@@](=O)C(=O)CC(=O)c1ccc(N)cc1,33.5
O=[N+]([O-])c1ccc(CSC[C@@H]2CO2)cc1,105.4

C11H20N2O3 (±0.7 kcal/mol):

isomer,enthalpy above the lowest of these (kcal/mol)
CC(=O)N[C@@H]1CCC[C@H](C(C)=O)CO[C@@H]1N,0.0
CO[C@@H]1C[C@H]2CC[C@@H](NC(C)=O)O[C@@H]2CN1,4.2
CN/C(=C/[C@@H]1CCC[C@H](C(N)=O)O1)CCO,11.1
O=CN1CCC[C@@H](NCC2OCCCO2)C1,16.5
C[C@@H](C/C=N/O)[C@@]1(C)CCOC[C@H]1/C=N/O,86.2

C9H13N3O3 (±0.7 kcal/mol):

isomer,enthalpy above the lowest of these (kcal/mol)
O=C(O[C@@H]1CCC[C@@H](O)C1)c1nc[nH]n1,0.0
Oc1cnc(CO[C@@H]2CC[C@H](O)N2)cn1,10.6
NC[C@@H]1CCc2ncoc2[C@@H]([N+](=O)[O-])C1,66.7
CC(=O)CNc1c(NO)cccc1NO,75.3
Cc1cc(NOC(C)C)cnc1[N+](=O)[O-],102.3

C10H10N2O2 (±0.2 kcal/mol):

isomer,enthalpy above the lowest of these (kcal/mol)
O=C(O)C/N=C/C=C/c1ccncc1,0.0
O=C(O)C/N=C\C=C\c1ccncc1,1.8
O=C(O)C/N=C/C=C\c1ccncc1,2.9
O=C(O)C/N=C\C=C/c1ccncc1,6.2